# Bonds broken and formed, calculated (gas phase, 298.15 K, bond dissociation enthalpies in kJ/mol, ±2 kJ/mol)

CN(C)CC(N)CCl + [H][H] (hydrogen) → CC(N)CCl + CNC (dimethylamine); broken C-N in CN(C)CC(N)CCl 336.0, H-H in [H][H] (hydrogen) 435.4; formed C-H in CC(N)CCl 426.9, N-H in CNC (dimethylamine) 392.6; ΔH 771.4 - 819.5 = -48.1 kJ/mol

OOc1cccc(CBr)c1 + [H][H] (hydrogen) → Oc1cccc(CBr)c1 + O (water); broken O-O in OOc1cccc(CBr)c1 97.6, H-H in [H][H] (hydrogen) 435.4; formed O-H in Oc1cccc(CBr)c1 368.6, O-H in O (water) 496.4; ΔH 533.0 - 865.0 = -332.0 kJ/mol